Interaction energies (computed, isolated molecules, molecules kept rigid in the shapes that they have in contact, zero with the same shapes far apart, from a machine-learned potential, ±0.4 kJ/mol)

**NCCC(=O)S and C#C, N···H**

distance (Å)	energy (kJ/mol)
1.86	-7.8
2.06	-16.3
2.26	-18.2
2.46	-17.2
2.66	-15.0
2.96	-11.4
3.26	-8.4
3.76	-4.9
4.26	-2.8
5.26	-1.1
6.26	-0.4
8.26	-0.1

**O and c1cnc[nH]1, H···N**

distance (Å)	energy (kJ/mol)
1.54	-11.2
1.74	-28.4
1.94	-32.1
2.14	-30.2
2.34	-26.3
2.64	-20.1
2.94	-15.1
3.44	-9.4
3.94	-6.1
4.94	-3.0
5.94	-1.6
7.94	-0.7

**COCO[SiH3] and c1ccccc1, Si···C**

distance (Å)	energy (kJ/mol)
3.23	-8.8
3.43	-16.1
3.63	-17.7
3.83	-16.7
4.03	-14.7
4.33	-11.2
4.63	-8.2
5.13	-4.7
5.63	-2.7
6.63	-1.0
7.63	-0.4
9.63	0.0